Reaction thermochemistry (computed, isolated molecules, 298.15 K, from a machine-learned potential, ±0.3 kcal/mol):

reaction: reaction enthalpy (kcal/mol)
- C=CC (propene) + [H][H] (hydrogen) = CCC (propane): -29.8